Tautomeric equilibria (calculated, isolated molecules, 298.15 K, ±1.9 kJ/mol)

tautomer A: tautomer B | ΔH (A to B) (kJ/mol) | ΔG (A to B) (kJ/mol) | B at equilibrium (%)
CN(C)COC(=O)COO: CN(C)COC(O)=COO | 109 | 113 | <1